## Electron affinities of radicals, calculated (isolated molecules, 298.15 K, from a machine-learned potential, ±2 kJ/mol)

radical	anion	electron affinity (kJ/mol)
[CH2]C(=O)c1cccc(NCCO)c1	[CH2-]C(=O)c1cccc(NCCO)c1	205.9
CC(=O)c1cccc([N]CCO)c1	CC(=O)c1cccc([N-]CCO)c1	214.5
CC(=O)c1cccc(NCC[O])c1	CC(=O)c1cccc(NCC[O-])c1	253.0
[CH2]C(=O)c1cccc(NCCl)c1	[CH2-]C(=O)c1cccc(NCCl)c1	210.8
[CH2]C(=O)c1cccc(NCS)c1	[CH2-]C(=O)c1cccc(NCS)c1	210.3
CC(=O)c1cccc([N]CS)c1	CC(=O)c1cccc([N-]CS)c1	225.6
CC(=O)c1cccc(NC[S])c1	CC(=O)c1cccc(NC[S-])c1	254.6
CC(C)(C)C[N]c1cccc(C(F)(F)F)c1	CC(C)(C)C[N-]c1cccc(C(F)(F)F)c1	209.2
CC(C)(C)C[N]c1cccc(C(N)=O)c1	CC(C)(C)C[N-]c1cccc(C(N)=O)c1	196.7
CC(C)(C)CNc1cccc(C([NH])=O)c1	CC(C)(C)CNc1cccc(C([NH-])=O)c1	284.9
CC(C)(C)C[N]c1cccc(C2CC2)c1	CC(C)(C)C[N-]c1cccc(C2CC2)c1	168.2